Reaction enthalpies from bond strengths, computed (isolated molecules, 298.15 K, bond dissociation enthalpies in kJ/mol, machine-learned potential, ±1.8 kJ/mol)

NN=CC1CO1 + F -> NF + N=CC1CO1: ΔH 163.0 kJ/mol
  broken: N-N in NN=CC1CO1 266.9, F-H in F 570.3
  formed: N-F in NF 291.8, N-H in N=CC1CO1 382.4